Tautomers (calculated, isolated molecules, 298.15 K, ±0.02 eV)

{"tautomer_a": "C=Cc1cccc(Cc2ccccc2)n1", "tautomer_b": "C=CC1=CC=CC(=Cc2ccccc2)N1", "delta_h_a_to_b_ev": 0.706, "delta_g_a_to_b_ev": 0.703}
{"tautomer_a": "C=Cc1cccc(N)n1", "tautomer_b": "C=Cc1cccc(=N)[nH]1", "delta_h_a_to_b_ev": 0.583, "delta_g_a_to_b_ev": 0.574}
{"tautomer_a": "C=Cc1cccc(OC(C)=O)n1", "tautomer_b": "C=Cc1cccc(OC(=C)O)n1", "delta_h_a_to_b_ev": 0.924, "delta_g_a_to_b_ev": 0.961}
{"tautomer_a": "CC(=O)Nc1cccc(-c2ccccc2)n1", "tautomer_b": "CC(=O)N=c1cccc(-c2ccccc2)[nH]1", "delta_h_a_to_b_ev": 0.668, "delta_g_a_to_b_ev": 0.674}
{"tautomer_a": "CC(=O)Nc1cccc(-c2ccccc2)n1", "tautomer_b": "C=C(O)N=c1cccc(-c2ccccc2)[nH]1", "delta_h_a_to_b_ev": 1.517, "delta_g_a_to_b_ev": 1.546}
{"tautomer_a": "CC(=O)Nc1cccc(-c2ccccc2)n1", "tautomer_b": "CC(O)=Nc1cccc(-c2ccccc2)n1", "delta_h_a_to_b_ev": 0.258, "delta_g_a_to_b_ev": 0.294}
{"tautomer_a": "CC(=O)Nc1cccc(-c2ccccc2)n1", "tautomer_b": "C=C(O)Nc1cccc(-c2ccccc2)n1", "delta_h_a_to_b_ev": 0.916, "delta_g_a_to_b_ev": 0.951}
{"tautomer_a": "CC(=O)Nc1cccc(C(=O)O)n1", "tautomer_b": "C=C(O)Nc1cccc(C(=O)O)n1", "delta_h_a_to_b_ev": 1.019, "delta_g_a_to_b_ev": 1.046}
{"tautomer_a": "CC(=O)Nc1cccc(C(=O)O)n1", "tautomer_b": "CC(O)=Nc1cccc(C(=O)O)n1", "delta_h_a_to_b_ev": 0.335, "delta_g_a_to_b_ev": 0.364}
{"tautomer_a": "CC(=O)Nc1cccc(C(=O)O)n1", "tautomer_b": "CC(=O)N=c1cccc(C(=O)O)[nH]1", "delta_h_a_to_b_ev": 0.460, "delta_g_a_to_b_ev": 0.472}
{"tautomer_a": "CC(=O)Nc1cccc(C(=O)O)n1", "tautomer_b": "C=C(O)N=c1cccc(C(=O)O)[nH]1", "delta_h_a_to_b_ev": 1.494, "delta_g_a_to_b_ev": 1.525}
{"tautomer_a": "CC(=O)Nc1cccc(C(C)(C)C)n1", "tautomer_b": "CC(=O)N=c1cccc(C(C)(C)C)[nH]1", "delta_h_a_to_b_ev": 0.657, "delta_g_a_to_b_ev": 0.663}
{"tautomer_a": "CC(=O)Nc1cccc(C(C)(C)C)n1", "tautomer_b": "CC(O)=Nc1cccc(C(C)(C)C)n1", "delta_h_a_to_b_ev": 0.251, "delta_g_a_to_b_ev": 0.291}
{"tautomer_a": "CC(=O)Nc1cccc(C(C)(C)C)n1", "tautomer_b": "C=C(O)Nc1cccc(C(C)(C)C)n1", "delta_h_a_to_b_ev": 0.904, "delta_g_a_to_b_ev": 0.942}
{"tautomer_a": "CC(=O)Nc1cccc(C(C)(C)C)n1", "tautomer_b": "C=C(O)N=c1cccc(C(C)(C)C)[nH]1", "delta_h_a_to_b_ev": 1.511, "delta_g_a_to_b_ev": 1.538}
{"tautomer_a": "CC(=O)Nc1cccc(C(N)=O)n1", "tautomer_b": "C=C(O)N=c1cccc(C(=N)O)[nH]1", "delta_h_a_to_b_ev": 2.160, "delta_g_a_to_b_ev": 2.213}
{"tautomer_a": "CC(=O)Nc1cccc(C(N)=O)n1", "tautomer_b": "C=C(O)Nc1cccc(C(N)=O)n1", "delta_h_a_to_b_ev": 1.001, "delta_g_a_to_b_ev": 1.038}
{"tautomer_a": "CC(=O)Nc1cccc(C(N)=O)n1", "tautomer_b": "CC(O)=Nc1cccc(C(=N)O)n1", "delta_h_a_to_b_ev": 0.879, "delta_g_a_to_b_ev": 0.934}
{"tautomer_a": "CC(=O)Nc1cccc(C(N)=O)n1", "tautomer_b": "CC(=O)Nc1cccc(C(=N)O)n1", "delta_h_a_to_b_ev": 0.510, "delta_g_a_to_b_ev": 0.535}
{"tautomer_a": "CC(=O)Nc1cccc(C2CC2)n1", "tautomer_b": "CC(=O)N=C1C=CCC(=C2CC2)N1", "delta_h_a_to_b_ev": 1.596, "delta_g_a_to_b_ev": 1.568}
{"tautomer_a": "CC(=O)Nc1cccc(C2CC2)n1", "tautomer_b": "CC(O)=NC1=CC=CC(=C2CC2)N1", "delta_h_a_to_b_ev": 1.996, "delta_g_a_to_b_ev": 1.970}
{"tautomer_a": "CC(=O)Nc1cccc(C2CC2)n1", "tautomer_b": "CC(=O)N=c1cccc(C2CC2)[nH]1", "delta_h_a_to_b_ev": 0.364, "delta_g_a_to_b_ev": 0.378}
{"tautomer_a": "CC(=O)Nc1cccc(C2CC2)n1", "tautomer_b": "CC(=O)NC1=CC=CC(=C2CC2)N1", "delta_h_a_to_b_ev": 1.529, "delta_g_a_to_b_ev": 1.480}